Electron affinities of radicals (computed, isolated molecules, 298.15 K, ±1.8 kJ/mol)

{"radical": "N#C[C]1OC1C1CC1", "anion": "N#C[C-]1OC1C1CC1", "electron_affinity_kj_per_mol": 180}
{"radical": "O=C([CH]Br)NO", "anion": "O=C([CH-]Br)NO", "electron_affinity_kj_per_mol": 223}
{"radical": "O=C(CBr)[N]O", "anion": "O=C(CBr)[N-]O", "electron_affinity_kj_per_mol": 266}
{"radical": "[O]NC(=O)CBr", "anion": "O=C(CBr)N[O-]", "electron_affinity_kj_per_mol": 193}
{"radical": "CC(OO)C([O])=O", "anion": "CC(OO)C(=O)[O-]", "electron_affinity_kj_per_mol": 401}
{"radical": "[C]#CC=CCC(C)C", "anion": "[C-]#CC=CCC(C)C", "electron_affinity_kj_per_mol": 294}
{"radical": "C1CC(C2CC2)=N[N]1", "anion": "C1CC(C2CC2)=N[N-]1", "electron_affinity_kj_per_mol": 96}